## Proton affinities, computed (isolated molecules, 298.15 K, ±0.5 kcal/mol)

### CC(=O)NCSCS

| ion formed | atom | proton affinity (kcal/mol) |
| --- | --- | --- |
| CC(=[OH+])NCSCS | O | 213.6 |
| CC(=O)NC[SH+]CS | S | 200.7 |
| CC(=O)NCSC[SH2+] | S | 190.3 |

### c1cc(C2COOO2)ccn1

| ion formed | atom | proton affinity (kcal/mol) |
| --- | --- | --- |
| c1cc(C2COOO2)cc[nH+]1 | N | 221.3 |
| c1cc(C2CO[OH+]O2)ccn1 | O | 165.2 |

### CC#CCC(O)=CP(C)C

| ion formed | atom | proton affinity (kcal/mol) |
| --- | --- | --- |
| CC#CCC(O)=C[PH+](C)C | P | 235.8 |